# Tautomeric equilibria (computed, gas phase, 298.15 K, ±3 kJ/mol)

tautomer A: tautomer B | ΔH (A to B) (kJ/mol) | ΔG (A to B) (kJ/mol) | B at equilibrium (%)
- Nc1ccc(CC(O)=NCc2ccncc2)cc1: Nc1ccc(CC(=O)NCc2ccncc2)cc1 | -52 | -57 | >99
- Nc1ccc(C=C(O)NCc2ccncc2)cc1: Nc1ccc(CC(=O)NCc2ccncc2)cc1 | -93 | -94 | >99
- CC(O)=CN=C(O)C(CC(N)=O)[N+](=O)[O-]: CC(=O)CNC(=O)C(CC(N)=O)[N+](=O)[O-] | -72 | -74 | >99
- CC(=O)CN=C(O)C(C=C(N)O)[N+](=O)[O-]: CC(=O)CNC(=O)C(CC(N)=O)[N+](=O)[O-] | -159 | -162 | >99
- CC(O)=CNC(O)=C(CC(N)=O)[N+](=O)[O-]: CC(=O)CNC(=O)C(CC(N)=O)[N+](=O)[O-] | -51 | -59 | >99
- C=C(O)CNC(=O)C(CC(N)=O)[N+](=O)[O-]: CC(=O)CNC(=O)C(CC(N)=O)[N+](=O)[O-] | -47 | -51 | >99
- C=C(O)Oc1ccc(CO)cn1: CC(=O)Oc1ccc(CO)cn1 | -86 | -91 | >99
- CC(CC=C(N)O)N(C)C: CC(CCC(N)=O)N(C)C | -85 | -86 | >99
- CC(CCC(=N)O)N(C)C: CC(CCC(N)=O)N(C)C | -45 | -46 | >99